Calculated reaction thermochemistry (gas phase, 298.15 K, ±0.6 kcal/mol)

reaction: ΔH (kcal/mol), Gibbs energy of reaction (kcal/mol)
O=CC1CC=CCC1 + C#N = N#CC(O)C1CC=CCC1: -13.8, -2.7
O=CC1CC=CCC1 + [H][H] = OCC1CC=CCC1: -16.8, -8.0
O=[N+]([O-])C1C=CCCC1 + O = O=[N+]([O-])C1CCCCC1O: -13.2, -1.2
O=[N+]([O-])C1C=CCCC1 + Br = O=[N+]([O-])C1CCCC(Br)C1: -18.7, -7.4
OC1C=CCCC1 = O=C1C=CCCC1 + [H][H]: 10.8, 2.1
OC1C=CCCC1 + Cl = OC1CCCCC1Cl: -18.7, -7.4
OCC1CC=CCC1 + Cl = OCC1CCCC(Cl)C1: -16.5, -5.6
OCC1CC=CCC1 + [H][H] = OCC1CCCCC1: -28.1, -19.1
OCC1CCC=CC1F + Br = OCC1CCCC(Br)C1F: -17.3, -6.4
OCC1CCC=CC1F + O = OCC1CCCC(O)C1F: -12.2, -1.1
OCCC1CC=CCC1 + Cl = OCCC1CCC(Cl)CC1: -16.5, -5.5
OCCC1CC=CCC1 + BrBr = OCCC1CCC(Br)C(Br)C1: -31.2, -19.2
[SiH3]C1C=CCCC1 + Cl = [SiH3]C1CCCCC1Cl: -15.6, -4.6
[SiH3]C1C=CCCC1 + ClCl = [SiH3]C1(Cl)C=CCCC1 + Cl: -31.1, -30.4
[SiH3]C1CC=CCC1 + ClCl = [SiH3]C1CC=CC(Cl)C1 + Cl: -31.4, -30.9
[SiH3]C1CC=CCC1 + Cl = [SiH3]C1CCC(Cl)CC1: -16.5, -5.5
C#CN1C=CNC=C1 + [H][H] = C#CN1C=CNCC1: -27.0, -18.0
C#CN1C=CNC=C1 + Cl = C#CN1C=CNC(Cl)C1: -16.2, -5.1
C1=CN(C2CC2)C=CN1 + [H][H] = CCCN1C=CNC=C1: -34.7, -27.1
C1=CN(C2CC2)C=CN1 + [H][H] = CC(C)N1C=CNC=C1: -36.9, -28.9
C1=CN(C2CO2)C=CN1 + Br = BrC1CNC=CN1C1CO1: -20.2, -8.6
C1=CN(C2CO2)C=CN1 + Br = BrC1CN(C2CO2)C=CN1: -18.1, -7.0
CC#CN1C=CNC=C1 + Br = CC#CN1C=CNC(Br)C1: -18.6, -7.5
CC#CN1C=CNC=C1 + [H][H] = CC=CN1C=CNC=C1: -46.1, -36.2